**Isomers of C7H13NO3S (computed, isolated molecules, 298.15 K, from a machine-learned potential, ±0.2 kcal/mol)**

{"isomer": "CCO[C@H]1[C@H](C)SC[C@@H]1[N+](=O)[O-]", "delta_h_relative_to_the_lowest_isomer_listed_kcal_per_mol": 0.0}
{"isomer": "CCO[C@@H]1[C@@H](C)SC[C@@H]1[N+](=O)[O-]", "delta_h_relative_to_the_lowest_isomer_listed_kcal_per_mol": 0.1}
{"isomer": "CCO[C@@H]1[C@H](C)SC[C@H]1[N+](=O)[O-]", "delta_h_relative_to_the_lowest_isomer_listed_kcal_per_mol": 0.2}
{"isomer": "CCO[C@@H]1[C@H](C)SC[C@@H]1[N+](=O)[O-]", "delta_h_relative_to_the_lowest_isomer_listed_kcal_per_mol": 0.5}